## Computed proton affinities (isolated molecules, 298.15 K, ±0.5 kcal/mol)

### COc1oc(O)cc1C(N)=O

ion formed: atom, proton affinity (kcal/mol)
COc1oc(O)cc1C(N)=[OH+]: O, 223.1
COc1oc([OH2+])cc1C(N)=O: O, 167.6

### COc1oc(O)cc1[N+](=O)[O-]

COc1oc([OH2+])cc1[N+](=O)[O-]: O, 159.9

### CS(=O)(=O)c1cc(C2CC2)c(O)o1

CS(=O)(=[OH+])c1cc(C2CC2)c(O)o1: O, 200.7
CS(=O)(=O)c1cc(C2CC2)c([OH2+])o1: O, 162.3

### CS(=O)(=O)c1cc(C2CC2)oc1C#N

CS(=O)(=O)c1cc(C2CC2)oc1C#[NH+]: N, 194.9
CS(=O)(=[OH+])c1cc(C2CC2)oc1C#N: O, 192.4